# Enthalpies of homolysis (computed, isolated molecules, 298.15 K, some bonds left out, ±3 kJ/mol)

## C(=NC1CCCNC1)c1n[nH]c2c1CCN2

bond: radicals formed, enthalpy of homolysis (kJ/mol)
N-H: C(=NC1CCCNC1)c1n[nH]c2c1CC[N]2 + [H], 324.0
C-N: [N]=Cc1n[nH]c2c1CCN2 + [CH]1CCCNC1, 331.5
N-H: C(=NC1CCCNC1)C1=N[N]C2=C1CCN2 + [H], 363.2
C-H: C(=N[C]1CCCNC1)c1n[nH]c2c1CCN2 + [H], 365.0
C-H: [CH]1CNc2[nH]nc(C=NC3CCCNC3)c21 + [H], 365.4
C-H: [CH]1CCC(N=Cc2n[nH]c3c2CCN3)CN1 + [H], 385.0
C-H: [CH]1NCCCC1N=Cc1n[nH]c2c1CCN2 + [H], 389.4
N-H: C(=NC1CCC[N]C1)c1n[nH]c2c1CCN2 + [H], 397.8
C-H: [C](=NC1CCCNC1)c1n[nH]c2c1CCN2 + [H], 417.0
C-H: [CH]1CCNCC1N=Cc1n[nH]c2c1CCN2 + [H], 418.9
C-H: [CH]1CNCC(N=Cc2n[nH]c3c2CCN3)C1 + [H], 419.4
C-C: [CH]=NC1CCCNC1 + [c]1n[nH]c2c1CCN2, 469.4

## C(=NC1CCCO1)c1cccc2csnc12

C-H: C(=N[C]1CCCO1)c1cccc2csnc12 + [H], 294.0
C-N: [N]=Cc1cccc2csnc12 + [CH]1CCCO1, 324.7
C-H: [C](=NC1CCCO1)c1cccc2csnc12 + [H], 388.1
C-H: [CH]1CCC(N=Cc2cccc3csnc23)O1 + [H], 395.7
C-H: [CH]1COC(N=Cc2cccc3csnc23)C1 + [H], 413.1
C-H: [CH]1CCOC1N=Cc1cccc2csnc12 + [H], 417.7
C-C: [CH]=NC1CCCO1 + [c]1cccc2csnc12, 460.8
C-H: [c]1cc(C=NC2CCCO2)c2nscc2c1 + [H], 472.4
C-H: [c]1ccc(C=NC2CCCO2)c2nscc12 + [H], 473.8
C-H: [c]1ccc2csnc2c1C=NC1CCCO1 + [H], 478.8
C-H: [c]1snc2c(C=NC3CCCO3)cccc12 + [H], 492.4

## C(=NC1CCCOC1)c1cc[nH]n1

C-N: [N]=Cc1cc[nH]n1 + [CH]1CCCOC1, 332.0
C-H: C(=N[C]1CCCOC1)c1cc[nH]n1 + [H], 352.8
C-H: [CH]1CCC(N=Cc2cc[nH]n2)CO1 + [H], 402.9
C-H: [C](=NC1CCCOC1)c1cc[nH]n1 + [H], 416.7
C-H: [CH]1CCOCC1N=Cc1cc[nH]n1 + [H], 419.0
C-H: [CH]1OCCCC1N=Cc1cc[nH]n1 + [H], 419.9
C-H: [CH]1COCC(N=Cc2cc[nH]n2)C1 + [H], 419.9
N-H: C1=CC(C=NC2CCCOC2)=N[N]1 + [H], 442.3
C-C: [CH]=NC1CCCOC1 + [c]1cc[nH]n1, 468.6
C-H: [c]1cc(C=NC2CCCOC2)n[nH]1 + [H], 500.4
C-H: [c]1c[nH]nc1C=NC1CCCOC1 + [H], 509.8

## C(=NC1CCNCCS1)n1nc2ncnnc2n1

C-H: C(=N[C]1CCNCCS1)n1nc2ncnnc2n1 + [H], 309.5
C-N: [N]=Cn1nc2ncnnc2n1 + [CH]1CCNCCS1, 316.2
C-H: [CH]1CSC(N=Cn2nc3ncnnc3n2)CCN1 + [H], 380.0
C-N: [CH]=NC1CCNCCS1 + c1nnc2c(n1)=N[N]N=2, 386.8
C-H: [CH]1CC(N=Cn2nc3ncnnc3n2)SCCN1 + [H], 387.0
C-H: [CH]1CNCCC(N=Cn2nc3ncnnc3n2)S1 + [H], 396.0
N-H: C(=NC1CC[N]CCS1)n1nc2ncnnc2n1 + [H], 400.4
C-H: [CH]1CNCCSC1N=Cn1nc2ncnnc2n1 + [H], 408.3
C-H: [C](=NC1CCNCCS1)n1nc2ncnnc2n1 + [H], 438.4
C-H: [c]1nnc2nn(C=NC3CCNCCS3)nc2n1 + [H], 463.6

## C(=NC1CCSC1)c1ccccn1

C-N: [N]=Cc1ccccn1 + [CH]1CCSC1, 323.0
C-H: C(=N[C]1CCSC1)c1ccccn1 + [H], 336.1
C-H: [CH]1SCCC1N=Cc1ccccn1 + [H], 379.7
C-H: [CH]1CC(N=Cc2ccccn2)CS1 + [H], 381.9
C-H: [CH]1CSCC1N=Cc1ccccn1 + [H], 415.9
C-H: [C](=NC1CCSC1)c1ccccn1 + [H], 420.1
C-C: [CH]=NC1CCSC1 + [c]1ccccn1, 428.9
C-H: [c]1cccc(C=NC2CCSC2)n1 + [H], 450.5
C-H: [c]1ccnc(C=NC2CCSC2)c1 + [H], 469.1
C-H: [c]1ccc(C=NC2CCSC2)nc1 + [H], 475.1
C-H: [c]1cccnc1C=NC1CCSC1 + [H], 479.6